# Proton affinities of CC(=O)N1CCC(N(C)C)C1, calculated (gas phase, 298.15 K, machine-learned potential, ±0.5 kcal/mol)

ion formed: atom, proton affinity (kcal/mol)
- CC(=O)N1CCC([NH+](C)C)C1: N, 226.6
- CC(=[OH+])N1CCC(N(C)C)C1: O, 223.2